Calculated conformers (gas phase, atoms numbered as in the SMILES, hydrogens last, ±0.1 kcal/mol)

C1CSCC[C@@H](CCCN2CCO[C@H]3NCC[C@H]3C2)C1

conformer  shape                                                                        energy above the lowest (kcal/mol)
1          C5-C6-C7-C8 -174°; C6-C7-C8-C9 51°; C7-C8-C9-N10 46°; C8-C9-N10-C11 72°      0.00
2          C5-C6-C7-C8 -163°; C6-C7-C8-C9 80°; C7-C8-C9-N10 -66°; C8-C9-N10-C11 162°    1.38
3          C5-C6-C7-C8 -173°; C6-C7-C8-C9 171°; C7-C8-C9-N10 177°; C8-C9-N10-C11 -159°  2.30
4          C5-C6-C7-C8 -68°; C6-C7-C8-C9 -69°; C7-C8-C9-N10 -180°; C8-C9-N10-C11 -158°  2.33
5          C5-C6-C7-C8 -88°; C6-C7-C8-C9 57°; C7-C8-C9-N10 60°; C8-C9-N10-C11 -164°     2.34

C1CSCC[C@@H](/N=N/c2nnn[nH]2)C1

conformer  shape                                  energy above the lowest (kcal/mol)
1          C5-C6-N7-N8 -122°; N7-N8-C9-N10 -180°  0.00
2          C5-C6-N7-N8 -105°; N7-N8-C9-N10 -180°  0.15
3          C5-C6-N7-N8 26°; N7-N8-C9-N10 180°     0.54
4          C5-C6-N7-N8 15°; N7-N8-C9-N10 180°     0.79
5          C5-C6-N7-N8 -113°; N7-N8-C9-N10 179°   1.10

C1CSCC[C@@H]2[C@@H](C1)C[C@@H]1CCCN[C@H]12

conformer  shape                                       energy above the lowest (kcal/mol)
1          C9 on C10 equatorial; C6 on C15 equatorial  0.00
2          C9 on C10 equatorial; C6 on C15 equatorial  0.68
3          C9 on C10 equatorial; C6 on C15 equatorial  1.64
4          differs in other angles                     4.47
5          differs in other angles                     4.76

C1CSCC[C@@H]2[C@@H](C1)C[C@H]1CCCN[C@@H]12

conformer  shape                                       energy above the lowest (kcal/mol)
1          C9 on C10 equatorial; C6 on C15 equatorial  0.00
2          C9 on C10 equatorial; C6 on C15 equatorial  2.35
3          C9 on C10 equatorial; C6 on C15 equatorial  4.99
4          differs in other angles                     5.94

C1CSCC[C@@H]2[C@H](C1)C[C@@H]1CCCN[C@@H]12

conformer  shape                                  energy above the lowest (kcal/mol)
1          C9 on C10 axial; C6 on C15 equatorial  0.00
2          differs in other angles                3.69
3          differs in other angles                4.25
4          differs in other angles                6.97

C1CSCC[C@@H]2CNCC[C@H]2C1

conformer  shape                                       energy above the lowest (kcal/mol)
1          C5 on C6 equatorial; C12 on C11 equatorial  0.00
2          C5 on C6 equatorial; C12 on C11 equatorial  0.34
3          C5 on C6 equatorial; C12 on C11 equatorial  1.02
4          C5 on C6 equatorial; C12 on C11 equatorial  1.11
5          C5 on C6 equatorial; C12 on C11 equatorial  2.34